**Calculated conformers (isolated molecules, atoms numbered as in the SMILES, hydrogens last, ±0.004 eV)**

F[C@@H]1CCCC[C@@H]1C(F)(F)F:

{"conformer": "1", "shape": "C6-C7-C8-F9 -56°; F1 on C2 axial; C8 on C7 equatorial", "delta_e_ev": 0.000}
{"conformer": "2", "shape": "C6-C7-C8-F9 171°; F1 on C2 equatorial; C8 on C7 axial", "delta_e_ev": 0.133}
{"conformer": "3", "shape": "C6-C7-C8-F9 59°", "delta_e_ev": 0.221}

F[C@@H]1CCCC[C@@H]1Cc1ccccc1:

{"conformer": "1", "shape": "C6-C7-C8-C9 174°; C7-C8-C9-C10 100°; F1 on C2 axial; C8 on C7 equatorial", "delta_e_ev": 0.000}
{"conformer": "2", "shape": "C6-C7-C8-C9 65°; C7-C8-C9-C10 72°; F1 on C2 equatorial; C8 on C7 axial", "delta_e_ev": 0.075}
{"conformer": "3", "shape": "C6-C7-C8-C9 -50°; C7-C8-C9-C10 89°; F1 on C2 axial; C8 on C7 equatorial", "delta_e_ev": 0.148}
{"conformer": "4", "shape": "C6-C7-C8-C9 150°; C7-C8-C9-C10 103°; F1 on C2 equatorial; C8 on C7 axial", "delta_e_ev": 0.190}

F[C@@H]1CCCC[C@H]1Cc1ccccc1:

{"conformer": "1", "shape": "C6-C7-C8-C9 64°; C7-C8-C9-C10 88°; F1 on C2 equatorial; C8 on C7 equatorial", "delta_e_ev": 0.000}
{"conformer": "2", "shape": "C6-C7-C8-C9 -64°; C7-C8-C9-C10 -74°; F1 on C2 equatorial; C8 on C7 equatorial", "delta_e_ev": 0.002}
{"conformer": "3", "shape": "C6-C7-C8-C9 -159°; C7-C8-C9-C10 78°; F1 on C2 equatorial; C8 on C7 equatorial", "delta_e_ev": 0.115}

F[C@@H]1CCCC[C@@H]1Cl:

{"conformer": "1", "shape": "F1 on C2 axial; Cl8 on C7 equatorial", "delta_e_ev": 0.000}
{"conformer": "2", "shape": "F1 on C2 equatorial; Cl8 on C7 axial", "delta_e_ev": 0.009}

F[C@@H]1CCCC[C@@H]1S:

{"conformer": "1", "shape": "C6-C7-S8-H19 -70°; F1 on C2 axial; S8 on C7 equatorial", "delta_e_ev": 0.000}
{"conformer": "2", "shape": "C6-C7-S8-H19 -178°; F1 on C2 equatorial; S8 on C7 axial", "delta_e_ev": 0.035}
{"conformer": "3", "shape": "C6-C7-S8-H19 75°; F1 on C2 axial; S8 on C7 equatorial", "delta_e_ev": 0.073}
{"conformer": "4", "shape": "C6-C7-S8-H19 44°; F1 on C2 equatorial; S8 on C7 axial", "delta_e_ev": 0.113}
{"conformer": "5", "shape": "C6-C7-S8-H19 -50°; F1 on C2 equatorial; S8 on C7 axial", "delta_e_ev": 0.114}

F[C@@H]1CCCC[C@@H]1c1ccccc1:

{"conformer": "1", "shape": "C6-C7-C8-C9 126°; F1 on C2 axial; C8 on C7 equatorial", "delta_e_ev": 0.000}
{"conformer": "2", "shape": "C6-C7-C8-C9 119°", "delta_e_ev": 0.227}